## Computed tautomers (isolated molecules, 298.15 K, ±1.9 kJ/mol)

| tautomer A | tautomer B | ΔH (A to B) (kJ/mol) | ΔG (A to B) (kJ/mol) | B at equilibrium (%) |
| --- | --- | --- | --- | --- |
| O=C(C=CO)OP(=O)(O)O | O=CCC(=O)OP(=O)(O)O | 13.8 | 13.8 | <1 |
| O=CC=C(O)OP(=O)(O)O | O=CCC(=O)OP(=O)(O)O | -28.1 | -27.5 | >99 |